# Electron affinities of radicals, computed (gas phase, 298.15 K, from a machine-learned potential, ±0.6 kcal/mol)

radical	anion	electron affinity (kcal/mol)
[CH2]C(=O)NC(N)C(=O)OCC(C)(C)C	[CH2-]C(=O)NC(N)C(=O)OCC(C)(C)C	42.7
CC(=O)[N]C(N)C(=O)OCC(C)(C)C	CC(=O)[N-]C(N)C(=O)OCC(C)(C)C	72.1
CC(=O)N[C](N)C(=O)OCC(C)(C)C	CC(=O)N[C-](N)C(=O)OCC(C)(C)C	28.3
CC(=O)NC([NH])C(=O)OCC(C)(C)C	CC(=O)NC([NH-])C(=O)OCC(C)(C)C	43.4